# Computed enthalpies of isomers of C11H20N2O3 (gas phase, 298.15 K, machine-learned potential, ±0.3 kcal/mol)

isomer	ΔH relative to the lowest isomer listed (kcal/mol)
CN(C)[C@@H]1CO[C@@H]2CCCC[C@@H]([N+](=O)[O-])[C@@H]12	0.9
CN(C)[C@@H]1CO[C@@H]2CCCC[C@H]([N+](=O)[O-])[C@H]12	6.8
CN(C)[C@@H]1CO[C@@H]2CCCC[C@H]([N+](=O)[O-])[C@@H]12	0.0
CN(C)[C@@H]1CO[C@@H]2CCCC[C@@H]([N+](=O)[O-])[C@H]12	1.1